Calculated conformers (isolated molecules, atoms numbered as in the SMILES, hydrogens last, ±0.4 kJ/mol)

C=C/C=N/CCC(=O)O:

{"conformer": "1", "shape": "C1-C2-C3-N4 179°; C3-N4-C5-C6 116°; N4-C5-C6-C7 -71°; C5-C6-C7-O8 -20°; C6-C7-O9-H18 178°", "energy_above_the_lowest_kj_per_mol": 0.0}
{"conformer": "2", "shape": "C1-C2-C3-N4 180°; C3-N4-C5-C6 -130°; N4-C5-C6-C7 -63°; C5-C6-C7-O8 -142°; C6-C7-O9-H18 -3°; hydrogen bond O9-H···N4 1.82 Å", "energy_above_the_lowest_kj_per_mol": 2.0}
{"conformer": "3", "shape": "C1-C2-C3-N4 -180°; C3-N4-C5-C6 -122°; N4-C5-C6-C7 -177°; C5-C6-C7-O8 107°; C6-C7-O9-H18 179°", "energy_above_the_lowest_kj_per_mol": 8.5}

C=C/C=N\CCC(=O)O:

{"conformer": "1", "shape": "C1-C2-C3-N4 -179°; C3-N4-C5-C6 156°; N4-C5-C6-C7 62°; C5-C6-C7-O8 137°; C6-C7-O9-H18 4°; hydrogen bond O9-H···N4 1.81 Å", "energy_above_the_lowest_kj_per_mol": 0.0}
{"conformer": "2", "shape": "C1-C2-C3-N4 -180°; C3-N4-C5-C6 179°; N4-C5-C6-C7 179°; C5-C6-C7-O8 0°; C6-C7-O9-H18 180°", "energy_above_the_lowest_kj_per_mol": 2.9}
{"conformer": "3", "shape": "C1-C2-C3-N4 -178°; C3-N4-C5-C6 -172°; N4-C5-C6-C7 68°; C5-C6-C7-O8 29°; C6-C7-O9-H18 -178°", "energy_above_the_lowest_kj_per_mol": 3.2}
{"conformer": "4", "shape": "C1-C2-C3-N4 -179°; C3-N4-C5-C6 104°; N4-C5-C6-C7 174°; C5-C6-C7-O8 -3°; C6-C7-O9-H18 179°", "energy_above_the_lowest_kj_per_mol": 5.4}